Calculated geometry (isolated molecules, Å, at the energy minimum)

19
C5H9BrO4
H 0.3768 -1.9048 2.3612
H -2.5290 0.5065 -0.0231
C -0.6588 -1.6631 2.6166
O 1.1496 2.1029 -1.0730
H -0.6975 -1.2762 3.6301
H -1.7721 -0.2440 -1.4566
Br 3.7072 1.0596 -0.7877
C 0.3623 1.0160 -1.2164
O 0.5814 0.0948 -1.9541
H -0.1421 -1.3728 0.1190
C 2.3555 2.0460 -1.7776
O -0.6776 1.1728 -0.4157
H 2.2441 1.5388 -2.7277
C -1.1486 -1.0655 0.4211
H 2.7173 3.0602 -1.8676
H -1.8236 -1.9160 0.2597
O -1.1700 -0.6619 1.7670
C -1.6167 0.0832 -0.4311
H -1.2584 -2.5766 2.5560
SMILES: COCCOC(=O)OCBr

23
C7H11NO4
O -0.3732 -2.5435 -1.8123
C -0.8198 -1.2705 -2.2025
O -1.3052 0.6781 1.3933
H -0.7249 -3.4595 -3.6380
H 0.5440 3.1532 3.6808
H -1.6889 -1.3524 -2.8672
O -0.0256 -0.1827 -0.2555
C 0.5931 2.7390 2.6737
H -0.0310 -0.7295 -2.7373
N 2.4425 4.0264 1.3410
C 1.6210 3.4601 1.9239
H -1.7385 0.4162 -1.2462
H -1.8760 -1.1050 -0.3439
O 0.9539 0.6384 1.4787
H -0.3754 2.8944 2.2025
C 0.0793 -3.2962 -2.9139
H 0.4172 -4.2545 -2.5323
C -0.2349 0.4019 0.9134
H 0.9104 -2.7953 -3.4185
H 0.1108 0.7686 3.3602
H 1.8607 1.0699 3.2093
C 0.8855 1.2487 2.7675
C -1.2252 -0.5058 -0.9768
SMILES: COCCOC(=O)OCCC#N

20
C5H10O5
C 1.9965 -1.0899 2.6532
O 0.6708 -1.1700 2.0975
O 2.5721 0.1485 2.4684
H 2.8065 0.2057 1.5365
C -2.0368 2.2863 -1.3455
H -2.9558 2.6780 -0.9206
H -2.0445 2.4427 -2.4288
O -1.9800 0.9145 -1.0300
O -0.5922 -1.2248 0.3488
C 0.6562 -1.0969 0.7703
H 2.5882 -1.8905 2.2112
H -1.7244 -1.5925 -1.2659
H 0.0327 -1.6500 -1.5788
O 1.6318 -0.9387 0.0712
H -0.7924 0.3410 -2.6208
C -0.8066 0.3194 -1.5231
C -0.7683 -1.1161 -1.0730
H 0.0818 0.8510 -1.1658
H 1.8489 -1.2410 3.7150
H -1.1844 2.8235 -0.9195
SMILES: COCCOC(=O)OCO

27
C7H15O4P
C 0.1394 -1.2475 1.6595
C -0.2643 1.4298 2.4656
H 0.4987 -0.8546 0.7063
H 0.1008 2.2546 3.0745
O 0.2193 -0.5746 -2.7108
H 2.8764 -0.6347 2.7881
C -1.0883 -0.2118 -2.3398
O -0.3093 1.6701 -1.0063
H -1.8015 -0.4656 -3.1349
C -0.8336 1.4245 0.1919
C 0.3503 -1.9713 -2.8385
O 0.0688 1.7734 1.1071
H 0.6239 -2.2059 1.8438
H -0.7089 1.7990 -2.9656
C -1.1322 1.2762 -2.1133
H -1.3446 1.3583 2.5670
H -0.9356 -1.4098 1.6015
H 0.1291 -2.4753 -1.8922
H -2.1568 1.5983 -1.9410
C 2.2747 0.2638 2.6563
H -0.3213 -2.3638 -3.6086
H 2.3830 0.6208 1.6328
O -1.9281 0.9676 0.4049
H 1.3781 -2.1753 -3.1222
P 0.5285 -0.1275 3.0610
H 2.6491 1.0210 3.3442
H -1.3953 -0.7397 -1.4312
SMILES: COCCOC(=O)OCP(C)C